Bonds broken and formed (calculated, isolated molecules, 298.15 K, bond dissociation enthalpies in kcal/mol, ±0.6 kcal/mol)

NC(=O)c1ccc(S)o1 + chloromethane (CCl) -> acetamide (CC(N)=O) + Sc1ccc(Cl)o1; broken C-C in NC(=O)c1ccc(S)o1 108.0, C-Cl in chloromethane (CCl) 83.6; formed C-C in acetamide (CC(N)=O) 87.7, C-Cl in Sc1ccc(Cl)o1 100.6; ΔH 191.6 - 188.3 = 3.3 kcal/mol

CN(C)c1cccc(S(C)(=O)=O)n1 + chloromethane (CCl) -> methane (C) + CN(C)c1cccc(S(=O)(=O)CCl)n1; broken H-C in CN(C)c1cccc(S(C)(=O)=O)n1 104.7, C-Cl in chloromethane (CCl) 83.6; formed H-C in methane (C) 104.7, C-Cl in CN(C)c1cccc(S(=O)(=O)CCl)n1 83.1; ΔH 188.3 - 187.8 = 0.5 kcal/mol